## Isomers (calculated, isolated molecules, 298.15 K)

### C3H5N5O2S (±2 kJ/mol)

| isomer | enthalpy above the lowest of these (kJ/mol) |
| --- | --- |
| COC(=O)N(N)c1nnns1 | 0 |
| C=C(n1ncnn1)S(N)(=O)=O | 38 |
| NNCOC(=O)c1nnns1 | 48 |
| NNCC(=O)Oc1nnns1 | 56 |
| O/N=C/n1nnnc1OCS | 169 |

### C6H13NOSi (±1.7 kJ/mol)

| isomer | enthalpy above the lowest of these (kJ/mol) |
| --- | --- |
| CC(=O)CN(C)/C=C/[SiH3] | 0 |
| CN(C)/C=C/[C@H]([SiH3])C=O | 36 |

### C7H13N3O2 (±0.9 kJ/mol)

| isomer | enthalpy above the lowest of these (kJ/mol) |
| --- | --- |
| CN(C)[C@H]1C(=O)NC(=O)[C@@H]1CN | 0 |
| CN(C)[C@H]1C(=O)NC(=O)[C@H]1CN | 10 |

### C5H8O3S (±0.8 kJ/mol)

| isomer | enthalpy above the lowest of these (kJ/mol) |
| --- | --- |
| COC(=O)[C@H]1O[C@@H]1SC | 0 |
| COC(=O)[C@H]1O[C@H]1SC | 9 |

### C13H15NO2Si (±3 kJ/mol)

| isomer | enthalpy above the lowest of these (kJ/mol) |
| --- | --- |
| Nc1ccc([SiH2]OCOc2ccccc2)cc1 | 0 |
| C[Si](C)(C)C(=O)CC(=O)c1ccc(C#N)cc1 | 41 |

### C5H9ClN2O (±0.8 kJ/mol)

| isomer | enthalpy above the lowest of these (kJ/mol) |
| --- | --- |
| CC(=O)N/C=N/CCCl | 0 |
| CC(=O)N/C=N\CCCl | 13 |

### C16H22N2OS2 (±1.3 kJ/mol)

| isomer | enthalpy above the lowest of these (kJ/mol) |
| --- | --- |
| O=C(Nc1ccccn1)[C@H]1CCS[C@H]2CSCCC[C@H]2C1 | 0 |
| O=C(Nc1ccccn1)[C@H]1CCS[C@@H]2CSCCC[C@@H]2C1 | 14 |
| O=C(Nc1ccccn1)[C@H]1CCS[C@H]2CSCCC[C@@H]2C1 | 17 |
| O=C(Nc1ccccn1)[C@H]1CCS[C@@H]2CSCCC[C@H]2C1 | 20 |

### C7H9F3O (±2 kJ/mol)

| isomer | enthalpy above the lowest of these (kJ/mol) |
| --- | --- |
| O=C1CCC(C(F)(F)F)CC1 | 0 |
| C=C(C)CC(=O)CC(F)(F)F | 82 |
| CC(=O)[C@H]1CC[C@@H]1C(F)(F)F | 86 |
| O/C(=C\C(F)(F)F)CC1CC1 | 153 |
| CC(C)CC#COC(F)(F)F | 250 |